# Enthalpies of homolysis (calculated, isolated molecules, 298.15 K, some bonds left out, ±0.02 eV)

## NN1CCN(F)CC1

bond	radicals formed	enthalpy of homolysis (eV)
N-N	[NH2] + FN1CC[N]CC1	2.750
F-N	NN1CC[N]CC1 + [F]	3.100
N-H	[NH]N1CCN(F)CC1 + [H]	3.561
C-H	NN1[CH]CN(F)CC1 + [H]	4.081

## NN1CCN(S)CC1

bond	radicals formed	enthalpy of homolysis (eV)
N-N	[NH2] + SN1CC[N]CC1	2.800
N-S	NN1CC[N]CC1 + [SH]	2.746
N-H	[NH]N1CCN(S)CC1 + [H]	3.635
C-H	NN1[CH]CN(S)CC1 + [H]	4.071
C-H	NN1C[CH]N(S)CC1 + [H]	4.117
S-H	NN1CCN([S])CC1 + [H]	3.071

## NN1CCNCC1

bond	radicals formed	enthalpy of homolysis (eV)
N-N	[NH2] + C1CNCC[N]1	2.754
N-H	[NH]N1CCNCC1 + [H]	3.535
C-H	NN1[CH]CNCC1 + [H]	4.059
C-H	NN1C[CH]NCC1 + [H]	4.019
N-H	NN1CC[N]CC1 + [H]	4.142

## O=CN1CCN(F)CC1

bond	radicals formed	enthalpy of homolysis (eV)
C-N	[CH]=O + FN1CC[N]CC1	4.064
F-N	O=CN1CC[N]CC1 + [F]	3.101
C-H	O=[C]N1CCN(F)CC1 + [H]	4.098
C-H	O=CN1[CH]CN(F)CC1 + [H]	4.123
C-H	O=CN1C[CH]N(F)CC1 + [H]	4.222

## O=CN1CCN(S)CC1

bond	radicals formed	enthalpy of homolysis (eV)
C-N	[CH]=O + SN1CC[N]CC1	4.105
N-S	O=CN1CC[N]CC1 + [SH]	2.737
C-H	O=[C]N1CCN(S)CC1 + [H]	4.094
C-H	O=CN1[CH]CN(S)CC1 + [H]	4.205
C-H	O=CN1C[CH]N(S)CC1 + [H]	4.130
S-H	O=CN1CCN([S])CC1 + [H]	3.085

## ON1CCN(O)CC1

bond	radicals formed	enthalpy of homolysis (eV)
N-O	[OH] + ON1CC[N]CC1	2.724
O-H	[O]N1CCN(O)CC1 + [H]	3.269
C-H	ON1[CH]CN(O)CC1 + [H]	4.173

## SN1CCN(Cl)CC1

bond	radicals formed	enthalpy of homolysis (eV)
N-S	[SH] + ClN1CC[N]CC1	2.686
Cl-N	SN1CC[N]CC1 + [Cl]	2.512
S-H	[S]N1CCN(Cl)CC1 + [H]	3.037
C-H	SN1[CH]CN(Cl)CC1 + [H]	4.086

## SN1CCN(S)CC1

bond	radicals formed	enthalpy of homolysis (eV)
N-S	[SH] + SN1CC[N]CC1	2.747
S-H	[S]N1CCN(S)CC1 + [H]	3.077
C-H	SN1[CH]CN(S)CC1 + [H]	4.111